Relaxed molecules: computed positions (Å); atoms in the order of the SMILES, hydrogens last

{"atoms": ["C", "C", "C", "N", "C", "O", "C", "C", "C", "C", "C", "C", "C", "C", "H", "H", "H", "H", "H", "H", "H", "H", "H", "H", "H"],
 "positions": [[-2.989, 2.719, 1.801], [-2.337, 1.852, 1.277], [-1.535, 0.812, 0.645], [-2.274, -0.373, 0.204], [-1.919, -0.275, -1.112], [-2.123, -0.972, -2.07], [-1.154, 1.034, -0.853], [0.322, 1.045, -1.233], [1.122, -0.051, -0.582], [1.917, 0.219, 0.532], [2.632, -0.795, 1.161], [2.56, -2.097, 0.681], [1.772, -2.377, -0.431], [1.06, -1.362, -1.059], [-3.569, 3.479, 2.263], [-0.673, 0.564, 1.265], [-2.764, -1.085, 0.719], [-1.675, 1.889, -1.28], [0.747, 2.015, -0.97], [0.379, 0.953, -2.319], [1.981, 1.234, 0.905], [3.246, -0.567, 2.022], [3.114, -2.888, 1.167], [1.715, -3.386, -0.813], [0.445, -1.586, -1.922]]}

Bonds of each atom but hydrogen, with their lengths:
C1: C2 1.205, H15 1.062
C2: C1 1.205, C3 1.457
C3: C2 1.457, N4 1.465, C7 1.562, H16 1.090
N4: C3 1.465, C5 1.367, H17 1.006
C5: N4 1.367, O6 1.202, C7 1.538
O6: C5 1.202
C7: C3 1.562, C5 1.538, C8 1.524, H18 1.088
C8: C7 1.524, C9 1.505, H19 1.091, H20 1.091
C9: C8 1.505, C10 1.395, C14 1.396
C10: C9 1.395, C11 1.391, H21 1.083
C11: C10 1.391, C12 1.390, H22 1.082
C12: C11 1.390, C13 1.391, H23 1.081
C13: C12 1.391, C14 1.390, H24 1.080
C14: C9 1.396, C13 1.390, H25 1.083

Double bond: C5=O6
Triple bond: C1#C2
Aromatic bonds: C9:C10, C9:C14, C10:C11, C11:C12, C12:C13, C13:C14

SMILES: C#C[C@H]1NC(=O)[C@@H]1Cc1ccccc1

{"atoms": ["Cl", "C", "C", "C", "C", "C", "C", "C", "O", "H", "H", "H", "H", "H", "H", "H", "H", "H"],
 "positions": [[3.593, 2.234, 1.917], [2.386, 1.068, 1.507], [1.957, 0.892, 0.261], [0.908, -0.079, -0.115], [-0.077, -0.622, 0.88], [-0.539, 0.349, -0.165], [-1.388, -0.12, -1.294], [-2.521, -1.021, -1.085], [-1.282, -1.508, -1.615], [2.027, 0.504, 2.354], [2.391, 1.491, -0.531], [1.184, -0.772, -0.901], [-0.034, -0.268, 1.898], [-0.364, -1.655, 0.753], [-0.743, 1.359, 0.169], [-1.412, 0.525, -2.166], [-2.741, -1.353, -0.079], [-3.346, -1.024, -1.786]]}

Bonds of each atom but hydrogen, with their lengths:
Cl1: C2 1.728
C2: Cl1 1.728, C3 1.329, H10 1.079
C3: C2 1.329, C4 1.478, H11 1.084
C4: C3 1.478, C5 1.502, C6 1.510, H12 1.084
C5: C4 1.502, C6 1.499, H13 1.079, H14 1.080
C6: C4 1.510, C5 1.499, C7 1.488, H15 1.083
C7: C6 1.488, C8 1.463, O9 1.429, H16 1.085
C8: C7 1.463, O9 1.433, H17 1.082, H18 1.083
O9: C7 1.429, C8 1.433

Double bond: C2=C3

SMILES: Cl/C=C/[C@H]1C[C@@H]1[C@@H]1CO1

{"atoms": ["C", "N", "C", "C", "C", "C", "C", "C", "O", "C", "H", "H", "H", "H", "H", "H", "H", "H", "H", "H", "H"],
 "positions": [[1.595, 1.424, -1.455], [0.284, 0.842, -1.256], [-0.834, 1.704, -1.576], [0.13, -0.043, -0.196], [1.243, -0.671, 0.392], [1.068, -1.586, 1.417], [-0.195, -1.903, 1.901], [-1.292, -1.269, 1.332], [-2.57, -1.508, 1.754], [-1.143, -0.349, 0.304], [1.546, 2.108, -2.297], [1.952, 1.972, -0.576], [2.325, 0.654, -1.7], [-1.7, 1.115, -1.87], [-1.124, 2.35, -0.738], [-0.56, 2.33, -2.421], [2.243, -0.453, 0.052], [1.938, -2.06, 1.851], [-0.323, -2.615, 2.706], [-2.541, -2.152, 2.464], [-2.037, 0.11, -0.086]]}

Bonds of each atom but hydrogen, with their lengths:
C1: N2 1.448, H11 1.086, H12 1.096, H13 1.089
N2: C1 1.448, C3 1.448, C4 1.389
C3: N2 1.448, H14 1.088, H15 1.097, H16 1.087
C4: N2 1.389, C5 1.407, C10 1.401
C5: C4 1.407, C6 1.385, H17 1.078
C6: C5 1.385, C7 1.389, H18 1.082
C7: C6 1.389, C8 1.389, H19 1.082
C8: C7 1.389, O9 1.367, C10 1.388
O9: C8 1.367, H20 0.959
C10: C4 1.401, C8 1.388, H21 1.078

Aromatic bonds: C4:C5, C4:C10, C5:C6, C6:C7, C7:C8, C8:C10

SMILES: CN(C)c1cccc(O)c1

{"atoms": ["C", "C", "C", "C", "C", "O", "C", "O", "C", "Si", "C", "C", "C", "H", "H", "H", "H", "H", "H", "H", "H", "H", "H", "H", "H", "H", "H", "H", "H"],
 "positions": [[0.093, -1.316, -3.606], [0.005, -0.212, -3.129], [-0.085, 1.104, -2.502], [0.297, 1.056, -1.017], [0.134, 2.429, -0.361], [-1.186, 2.459, 0.193], [-1.67, 1.195, 0.336], [-2.737, 0.986, 0.84], [-0.676, 0.201, -0.199], [0.115, -0.81, 1.202], [1.289, -2.02, 0.403], [1.043, 0.346, 2.339], [-1.23, -1.701, 2.126], [0.167, -2.278, -4.045], [0.571, 1.8, -3.027], [-1.104, 1.485, -2.601], [1.33, 0.717, -0.936], [0.851, 2.581, 0.446], [0.212, 3.252, -1.069], [-1.212, -0.524, -0.815], [1.751, -2.657, 1.16], [2.089, -1.517, -0.141], [0.761, -2.663, -0.301], [1.879, 0.831, 1.831], [0.388, 1.124, 2.737], [1.454, -0.206, 3.186], [-0.808, -2.293, 2.94], [-1.777, -2.375, 1.466], [-1.947, -0.996, 2.544]]}

Bonds of each atom but hydrogen, with their lengths:
C1: C2 1.206, H14 1.060
C2: C1 1.206, C3 1.461
C3: C2 1.461, C4 1.534, H15 1.091, H16 1.092
C4: C3 1.534, C5 1.530, C9 1.532, H17 1.090
C5: C4 1.530, O6 1.432, H18 1.090, H19 1.088
O6: C5 1.432, C7 1.361
C7: O6 1.361, O8 1.198, C9 1.504
O8: C7 1.198
C9: C4 1.532, C7 1.504, Si10 1.900, H20 1.092
Si10: C9 1.900, C11 1.866, C12 1.868, C13 1.859
C11: Si10 1.866, H21 1.092, H22 1.090, H23 1.090
C12: Si10 1.868, H24 1.092, H25 1.092, H26 1.091
C13: Si10 1.859, H27 1.091, H28 1.090, H29 1.089

Double bond: C7=O8
Triple bond: C1#C2

SMILES: C#CC[C@H]1COC(=O)[C@@H]1[Si](C)(C)C

{"atoms": ["C", "C", "O", "Si", "C", "C", "C", "C", "C", "C", "N", "C", "C", "H", "H", "H", "H", "H", "H", "H", "H", "H", "H", "H"],
 "positions": [[-0.302, 2.116, -2.87], [0.398, 2.053, -1.539], [1.599, 1.863, -1.459], [-0.567, 2.302, 0.105], [0.337, 1.336, 1.431], [0.249, -0.141, 1.178], [-0.839, -0.879, 1.652], [-0.945, -2.237, 1.399], [0.045, -2.882, 0.657], [-0.056, -4.288, 0.394], [-0.139, -5.424, 0.184], [1.134, -2.156, 0.171], [1.229, -0.797, 0.43], [0.421, 2.072, -3.681], [-0.998, 1.278, -2.944], [-0.895, 3.029, -2.939], [-1.961, 1.829, -0.032], [-0.573, 3.752, 0.391], [1.377, 1.666, 1.424], [-0.088, 1.587, 2.404], [-1.609, -0.384, 2.23], [-1.785, -2.803, 1.776], [1.898, -2.659, -0.405], [2.069, -0.234, 0.045]]}

Bonds of each atom but hydrogen, with their lengths:
C1: C2 1.505, H14 1.087, H15 1.092, H16 1.091
C2: C1 1.505, O3 1.219, Si4 1.922
O3: C2 1.219
Si4: C2 1.922, C5 1.873, H17 1.478, H18 1.478
C5: Si4 1.873, C6 1.501, H19 1.091, H20 1.091
C6: C5 1.501, C7 1.398, C13 1.397
C7: C6 1.398, C8 1.385, H21 1.083
C8: C7 1.385, C9 1.395, H22 1.081
C9: C8 1.395, C10 1.434, C12 1.396
C10: C9 1.434, N11 1.158
N11: C10 1.158
C12: C9 1.396, C13 1.387, H23 1.081
C13: C6 1.397, C12 1.387, H24 1.082

Double bond: C2=O3
Triple bond: C10#N11
Aromatic bonds: C6:C7, C6:C13, C7:C8, C8:C9, C9:C12, C12:C13

SMILES: CC(=O)[SiH2]Cc1ccc(C#N)cc1

{"atoms": ["N", "C", "O", "C", "O", "P", "O", "O", "O", "H", "H", "H", "H", "H", "H"],
 "positions": [[-2.361, 0.018, 1.381], [-1.299, -0.32, 0.625], [-0.93, -1.477, 0.494], [-0.581, 0.852, -0.027], [0.261, 0.425, -1.071], [1.688, -0.194, -0.688], [2.232, 0.403, 0.525], [2.533, 0.03, -1.996], [1.472, -1.736, -0.742], [-2.824, -0.698, 1.91], [-2.643, 0.973, 1.5], [-0.005, 1.369, 0.744], [-1.306, 1.539, -0.46], [3.15, 0.756, -1.877], [0.615, -1.939, -0.316]]}

Bonds of each atom but hydrogen, with their lengths:
N1: C2 1.347, H10 1.003, H11 1.003
C2: N1 1.347, O3 1.221, C4 1.521
O3: C2 1.221
C4: C2 1.521, O5 1.408, H12 1.092, H13 1.089
O5: C4 1.408, P6 1.602
P6: O5 1.602, O7 1.457, O8 1.573, O9 1.558
O7: P6 1.457
O8: P6 1.573, H14 0.960
O9: P6 1.558, H15 0.978

Double bonds: C2=O3, P6=O7

SMILES: NC(=O)COP(=O)(O)O

{"atoms": ["C", "C", "C", "C", "C", "C", "C", "N", "C", "Cl", "H", "H", "H", "H", "H", "H", "H", "H", "H", "H", "H", "H", "H", "H"],
 "positions": [[1.697, 0.958, -0.02], [0.17, 1.021, -0.039], [-0.284, 2.207, 0.812], [-0.318, 1.22, -1.471], [-0.424, -0.244, 0.597], [-0.169, -1.566, -0.142], [-1.125, -1.767, -1.238], [-1.902, -1.96, -2.072], [-0.295, -2.778, 0.784], [1.034, -2.802, 1.968], [2.082, 0.154, -0.648], [2.07, 0.804, 0.994], [2.114, 1.891, -0.398], [0.045, 2.092, 1.846], [0.132, 3.137, 0.424], [-1.371, 2.294, 0.809], [0.036, 0.433, -2.137], [0.051, 2.17, -1.86], [-1.407, 1.233, -1.521], [-0.002, -0.348, 1.598], [-1.504, -0.12, 0.713], [0.834, -1.576, -0.57], [-1.228, -2.746, 1.34], [-0.238, -3.706, 0.226]]}

Bonds of each atom but hydrogen, with their lengths:
C1: C2 1.528, H11 1.090, H12 1.091, H13 1.090
C2: C1 1.528, C3 1.529, C4 1.526, C5 1.535
C3: C2 1.529, H14 1.091, H15 1.090, H16 1.090
C4: C2 1.526, H17 1.090, H18 1.091, H19 1.090
C5: C2 1.535, C6 1.536, H20 1.091, H21 1.093
C6: C5 1.536, C7 1.468, C9 1.530, H22 1.091
C7: C6 1.468, N8 1.156
N8: C7 1.156
C9: C6 1.530, Cl10 1.780, H23 1.087, H24 1.084
Cl10: C9 1.780

Triple bond: C7#N8

SMILES: CC(C)(C)C[C@H](C#N)CCl

{"atoms": ["C", "C", "C", "C", "C", "C", "N", "C", "Si", "C", "C", "H", "H", "H", "H", "H", "H", "H", "H", "H", "H", "H", "H", "H"],
 "positions": [[0.104, -3.938, -0.177], [0.38, -2.469, -0.043], [1.471, -2.012, 0.7], [1.751, -0.657, 0.793], [0.931, 0.29, 0.173], [1.294, 1.721, 0.308], [0.559, 2.736, 0.548], [-0.872, 2.603, 0.739], [-1.775, 3.361, -0.727], [-0.154, -0.165, -0.577], [-0.42, -1.525, -0.684], [0.773, -4.392, -0.909], [0.254, -4.454, 0.77], [-0.919, -4.118, -0.505], [2.108, -2.727, 1.203], [2.609, -0.323, 1.362], [2.36, 1.928, 0.226], [-1.217, 1.581, 0.923], [-1.137, 3.208, 1.61], [-1.437, 4.789, -0.855], [-1.393, 2.659, -1.97], [-3.232, 3.217, -0.526], [-0.778, 0.542, -1.106], [-1.262, -1.856, -1.276]]}

Bonds of each atom but hydrogen, with their lengths:
C1: C2 1.501, H12 1.091, H13 1.089, H14 1.089
C2: C1 1.501, C3 1.397, C11 1.394
C3: C2 1.397, C4 1.387, H15 1.082
C4: C3 1.387, C5 1.398, H16 1.082
C5: C4 1.398, C6 1.482, C10 1.395
C6: C5 1.482, N7 1.276, H17 1.089
N7: C6 1.276, C8 1.450
C8: N7 1.450, Si9 1.881, H18 1.094, H19 1.093
Si9: C8 1.881, H20 1.473, H21 1.478, H22 1.478
C10: C5 1.395, C11 1.390, H23 1.081
C11: C2 1.394, C10 1.390, H24 1.081

Double bond: C6=N7
Aromatic bonds: C2:C3, C2:C11, C3:C4, C4:C5, C5:C10, C10:C11

SMILES: Cc1ccc(/C=N\C[SiH3])cc1